Conformers, calculated (gas phase, atoms numbered as in the SMILES, hydrogens last, ±0.1 kcal/mol)

CO/C(CC(F)(F)F)=N\C[SiH3]

conformer: shape, energy above the lowest (kcal/mol)
- 1: C1-O2-C3-C4 -21°; O2-C3-C4-C5 -84°; C3-C4-C5-F6 179°; C3-N9-C10-Si11 91°, 0.00
- 2: C1-O2-C3-C4 -26°; O2-C3-C4-C5 -80°; C3-C4-C5-F6 -61°; C3-N9-C10-Si11 -89°, 0.03
- 3: C1-O2-C3-C4 3°; O2-C3-C4-C5 180°; C3-C4-C5-F6 -62°; C3-N9-C10-Si11 -91°, 1.49

CO/C(CC(F)(F)F)=N/Cc1ccc(C)cc1

- 1: C1-O2-C3-C4 -179°; O2-C3-C4-C5 85°; C3-C4-C5-F6 -179°; C3-N9-C10-C11 -81°; N9-C10-C11-C12 142°, 0.00
- 2: C1-O2-C3-C4 179°; O2-C3-C4-C5 -85°; C3-C4-C5-F6 -60°; C3-N9-C10-C11 78°; N9-C10-C11-C12 -146°, 0.01
- 3: C1-O2-C3-C4 179°; O2-C3-C4-C5 -64°; C3-C4-C5-F6 -168°; C3-N9-C10-C11 -77°; N9-C10-C11-C12 -44°, 1.05
- 4: C1-O2-C3-C4 178°; O2-C3-C4-C5 -83°; C3-C4-C5-F6 -178°; C3-N9-C10-C11 -171°; N9-C10-C11-C12 -126°, 1.31

CO/C(CC(F)(F)F)=N/Cc1ccc(Cl)cc1

- 1: C1-O2-C3-C4 179°; O2-C3-C4-C5 -86°; C3-C4-C5-F6 -179°; C3-N9-C10-C11 85°; N9-C10-C11-C12 -144°, 0.00
- 2: C1-O2-C3-C4 179°; O2-C3-C4-C5 -95°; C3-C4-C5-F6 179°; C3-N9-C10-C11 138°; N9-C10-C11-C12 31°, 0.00
- 3: C1-O2-C3-C4 -178°; O2-C3-C4-C5 85°; C3-C4-C5-F6 60°; C3-N9-C10-C11 -79°; N9-C10-C11-C12 -33°, 0.02
- 4: C1-O2-C3-C4 -177°; O2-C3-C4-C5 92°; C3-C4-C5-F6 -178°; C3-N9-C10-C11 120°; N9-C10-C11-C12 -146°, 0.19
- 5: C1-O2-C3-C4 -180°; O2-C3-C4-C5 84°; C3-C4-C5-F6 177°; C3-N9-C10-C11 172°; N9-C10-C11-C12 -50°, 0.96

CO/C(CC(F)(F)F)=N\Cc1ccc(Cl)cc1

- 1: C1-O2-C3-C4 -21°; O2-C3-C4-C5 -83°; C3-C4-C5-F6 60°; C3-N9-C10-C11 -167°; N9-C10-C11-C12 152°, 0.00
- 2: C1-O2-C3-C4 -18°; O2-C3-C4-C5 -84°; C3-C4-C5-F6 -59°; C3-N9-C10-C11 -175°; N9-C10-C11-C12 -178°, 0.05
- 3: C1-O2-C3-C4 24°; O2-C3-C4-C5 81°; C3-C4-C5-F6 -179°; C3-N9-C10-C11 80°; N9-C10-C11-C12 63°, 0.11
- 4: C1-O2-C3-C4 -14°; O2-C3-C4-C5 -87°; C3-C4-C5-F6 -62°; C3-N9-C10-C11 77°; N9-C10-C11-C12 -133°, 0.23

CO/C(CC(F)(F)F)=N/Cc1ccc(OC)cc1

- 1: C1-O2-C3-C4 -179°; O2-C3-C4-C5 84°; C3-C4-C5-F6 -62°; C3-N9-C10-C11 -80°; N9-C10-C11-C12 -35°, 0.00
- 2: C1-O2-C3-C4 178°; O2-C3-C4-C5 -84°; C3-C4-C5-F6 -59°; C3-N9-C10-C11 77°; N9-C10-C11-C12 -144°, 0.00
- 3: C1-O2-C3-C4 -178°; O2-C3-C4-C5 84°; C3-C4-C5-F6 179°; C3-N9-C10-C11 -77°; N9-C10-C11-C12 -30°, 0.10
- 4: C1-O2-C3-C4 180°; O2-C3-C4-C5 -85°; C3-C4-C5-F6 -60°; C3-N9-C10-C11 82°; N9-C10-C11-C12 -147°, 0.10
- 5: C1-O2-C3-C4 -178°; O2-C3-C4-C5 86°; C3-C4-C5-F6 -61°; C3-N9-C10-C11 179°; N9-C10-C11-C12 -130°, 1.06

CO/C(CC(F)(F)F)=N\Cc1ccc(OC)cc1

- 1: C1-O2-C3-C4 28°; O2-C3-C4-C5 78°; C3-C4-C5-F6 179°; C3-N9-C10-C11 82°; N9-C10-C11-C12 -106°, 0.00
- 2: C1-O2-C3-C4 -25°; O2-C3-C4-C5 -81°; C3-C4-C5-F6 -60°; C3-N9-C10-C11 -81°; N9-C10-C11-C12 115°, 0.02
- 3: C1-O2-C3-C4 -16°; O2-C3-C4-C5 -86°; C3-C4-C5-F6 -63°; C3-N9-C10-C11 -175°; N9-C10-C11-C12 -32°, 0.18
- 4: C1-O2-C3-C4 -21°; O2-C3-C4-C5 -83°; C3-C4-C5-F6 62°; C3-N9-C10-C11 83°; N9-C10-C11-C12 52°, 0.27
- 5: C1-O2-C3-C4 -22°; O2-C3-C4-C5 -82°; C3-C4-C5-F6 61°; C3-N9-C10-C11 -173°; N9-C10-C11-C12 34°, 0.49